# Bonds broken and formed, calculated (gas phase, 298.15 K, bond dissociation enthalpies in kJ/mol, from a machine-learned potential, ±2 kJ/mol)

CSC1CCOCC1 + chloromethane, CCl → methane, C + CSC1CCOCC1Cl: ΔH -26 kJ/mol
  broken: H-C in CSC1CCOCC1 421, C-Cl in chloromethane, CCl 350
  formed: H-C in methane, C 438, C-Cl in CSC1CCOCC1Cl 359

NC1CC(CO)OC1=O + hydrogen sulfide, S → NC1CC(S)OC1=O + methanol, CO: ΔH 41 kJ/mol
  broken: C-C in NC1CC(CO)OC1=O 368, S-H in hydrogen sulfide, S 380
  formed: C-S in NC1CC(S)OC1=O 305, C-H in methanol, CO 402